# Computed bond lengths and angles (gas phase, atoms numbered as in the SMILES, hydrogens last)

## CC[C@H](CCc1cccc2nocc12)c1cnncc1S(N)(=O)=O

bond: length (Å)
- C1-C2: 1.523
- C2-C3: 1.534
- C3-C4: 1.536
- C4-C5: 1.536
- C5-C6: 1.499
- C6:C7: 1.366
- C7:C8: 1.437
- C8:C9: 1.363
- C9:C10: 1.426
- C10:N11: 1.323
- N11:O12: 1.389
- O12:C13: 1.335
- C13:C14: 1.368
- C3-C15: 1.507
- C15:C16: 1.402
- C16:N17: 1.327
- N17:N18: 1.333
- N18:C19: 1.328
- C19:C20: 1.397
- C20-S21: 1.775
- S21-N22: 1.634
- S21=O23: 1.425
- S21=O24: 1.427
- C14:C6: 1.430
- C20:C15: 1.385
- C14:C10: 1.429
- C1-H25: 1.089
- C1-H26: 1.090
- C1-H27: 1.089
- C2-H28: 1.091
- C2-H29: 1.093
- C3-H30: 1.088
- C4-H31: 1.093
- C4-H32: 1.093
- C5-H33: 1.090
- C5-H34: 1.092
- C7-H35: 1.082
- C8-H36: 1.081
- C9-H37: 1.080
- C13-H38: 1.076
- C16-H39: 1.082
- C19-H40: 1.080
- N22-H41: 1.013
- N22-H42: 1.010

angle: value (degrees)
- C1-C2-C3: 113.0
- C2-C3-C4: 112.2
- C2-C3-C15: 111.0
- C4-C3-C15: 109.7
- C3-C4-C5: 113.0
- C4-C5-C6: 111.7
- C5-C6-C7: 123.2
- C5-C6-C14: 120.5
- C7-C6-C14: 116.2
- C6-C7-C8: 122.5
- C7-C8-C9: 122.4
- C8-C9-C10: 116.8
- C9-C10-N11: 127.1
- C9-C10-C14: 120.7

## CC[C@](CF)(CCCO)[C@H]1CS[C@](O)(C(N)=O)C1

bond: length (Å)
- C1-C2: 1.526
- C2-C3: 1.543
- C3-C4: 1.527
- C4-F5: 1.392
- C3-C6: 1.544
- C6-C7: 1.528
- C7-C8: 1.520
- C8-O9: 1.424
- C3-C10: 1.542
- C10-C11: 1.530
- C11-S12: 1.818
- S12-C13: 1.842
- C13-O14: 1.413
- C13-C15: 1.533
- C15-N16: 1.349
- C15=O17: 1.217
- C13-C18: 1.526
- C18-C10: 1.527
- C1-H19: 1.087
- C1-H20: 1.089
- C1-H21: 1.090
- C2-H22: 1.091
- C2-H23: 1.095
- C4-H24: 1.091
- C4-H25: 1.090
- C6-H26: 1.094
- C6-H27: 1.095
- C7-H28: 1.093
- C7-H29: 1.091
- C8-H30: 1.090
- C8-H31: 1.092
- O9-H32: 0.959
- C10-H33: 1.090
- C11-H34: 1.088
- C11-H35: 1.089
- O14-H36: 0.961
- N16-H37: 1.003
- N16-H38: 1.003
- C18-H39: 1.089
- C18-H40: 1.090

angle: value (degrees)
- C1-C2-C3: 117.6
- C2-C3-C4: 107.2
- C2-C3-C6: 112.5
- C2-C3-C10: 111.0
- C4-C3-C6: 103.1
- C4-C3-C10: 113.0
- C6-C3-C10: 109.8
- C3-C4-F5: 112.9
- C3-C6-C7: 118.4
- C6-C7-C8: 111.0
- C7-C8-O9: 112.2
- C3-C10-C11: 114.7
- C3-C10-C18: 116.5
- C11-C10-C18: 104.8

## CC[C@](CN)([C@H](C)C(=O)O)[C@@H]1CCC[C@H]1CCCc1ccccc1

bond: length (Å)
- C1-C2: 1.527
- C2-C3: 1.548
- C3-C4: 1.539
- C4-N5: 1.472
- C3-C6: 1.564
- C6-C7: 1.536
- C6-C8: 1.531
- C8=O9: 1.206
- C8-O10: 1.335
- C3-C11: 1.564
- C11-C12: 1.556
- C12-C13: 1.528
- C13-C14: 1.524
- C14-C15: 1.535
- C15-C16: 1.532
- C16-C17: 1.522
- C17-C18: 1.532
- C18-C19: 1.505
- C19:C20: 1.396
- C20:C21: 1.390
- C21:C22: 1.392
- C22:C23: 1.390
- C23:C24: 1.392
- C15-C11: 1.558
- C24:C19: 1.394
- C1-H25: 1.086
- C1-H26: 1.090
- C1-H27: 1.088
- C2-H28: 1.096
- C2-H29: 1.092
- C4-H30: 1.095
- C4-H31: 1.086
- N5-H32: 1.012
- N5-H33: 1.011
- C6-H34: 1.088
- C7-H35: 1.089
- C7-H36: 1.087
- C7-H37: 1.090
- O10-H38: 0.990
- C11-H39: 1.095
- C12-H40: 1.090
- C12-H41: 1.087
- C13-H42: 1.089
- C13-H43: 1.091
- C14-H44: 1.089
- C14-H45: 1.094
- C15-H46: 1.089
- C16-H47: 1.093
- C16-H48: 1.094
- C17-H49: 1.093
- C17-H50: 1.092
- C18-H51: 1.092
- C18-H52: 1.092
- C20-H53: 1.083
- C21-H54: 1.081
- C22-H55: 1.081
- C23-H56: 1.081
- C24-H57: 1.083

angle: value (degrees)
- C1-C2-C3: 118.6
- C2-C3-C4: 106.4
- C2-C3-C6: 110.6
- C2-C3-C11: 109.1
- C4-C3-C6: 112.7
- C4-C3-C11: 105.5
- C6-C3-C11: 112.3
- C3-C4-N5: 113.5
- C3-C6-C7: 116.6
- C3-C6-C8: 115.8
- C7-C6-C8: 106.3
- C6-C8-O9: 121.7
- C6-C8-O10: 117.3
- O9-C8-O10: 120.8

## CC[C@](CN)([C@H](C)C(=O)O)[C@@H]1CCC[C@@H]1CCCc1ccccc1

bond: length (Å)
- C1-C2: 1.526
- C2-C3: 1.558
- C3-C4: 1.541
- C4-N5: 1.466
- C3-C6: 1.563
- C6-C7: 1.527
- C6-C8: 1.513
- C8=O9: 1.209
- C8-O10: 1.348
- C3-C11: 1.552
- C11-C12: 1.539
- C12-C13: 1.542
- C13-C14: 1.544
- C14-C15: 1.540
- C15-C16: 1.536
- C16-C17: 1.524
- C17-C18: 1.530
- C18-C19: 1.503
- C19:C20: 1.394
- C20:C21: 1.391
- C21:C22: 1.390
- C22:C23: 1.391
- C23:C24: 1.390
- C15-C11: 1.551
- C24:C19: 1.395
- C1-H25: 1.085
- C1-H26: 1.090
- C1-H27: 1.090
- C2-H28: 1.093
- C2-H29: 1.092
- C4-H30: 1.090
- C4-H31: 1.090
- N5-H32: 1.012
- N5-H33: 1.011
- C6-H34: 1.092
- C7-H35: 1.088
- C7-H36: 1.087
- C7-H37: 1.089
- O10-H38: 0.966
- C11-H39: 1.097
- C12-H40: 1.089
- C12-H41: 1.089
- C13-H42: 1.089
- C13-H43: 1.089
- C14-H44: 1.091
- C14-H45: 1.091
- C15-H46: 1.091
- C16-H47: 1.091
- C16-H48: 1.096
- C17-H49: 1.092
- C17-H50: 1.091
- C18-H51: 1.093
- C18-H52: 1.093
- C20-H53: 1.083
- C21-H54: 1.081
- C22-H55: 1.081
- C23-H56: 1.081
- C24-H57: 1.083

angle: value (degrees)
- C1-C2-C3: 118.9
- C2-C3-C4: 108.9
- C2-C3-C6: 107.9
- C2-C3-C11: 105.6
- C4-C3-C6: 111.3
- C4-C3-C11: 111.2
- C6-C3-C11: 111.6
- C3-C4-N5: 113.3
- C3-C6-C7: 113.6
- C3-C6-C8: 114.4
- C7-C6-C8: 112.0
- C6-C8-O9: 124.8
- C6-C8-O10: 114.4
- O9-C8-O10: 120.8

## CC[C@](CN)([C@H]1CCC[C@H]1CCCc1ccccc1)[C@H](C)C(=O)O

bond: length (Å)
- C1-C2: 1.524
- C2-C3: 1.560
- C3-C4: 1.547
- C4-N5: 1.476
- C3-C6: 1.557
- C6-C7: 1.549
- C7-C8: 1.543
- C8-C9: 1.530
- C9-C10: 1.533
- C10-C11: 1.531
- C11-C12: 1.526
- C12-C13: 1.533
- C13-C14: 1.506
- C14:C15: 1.394
- C15:C16: 1.393
- C16:C17: 1.390
- C17:C18: 1.393
- C18:C19: 1.389
- C3-C20: 1.557
- C20-C21: 1.534
- C20-C22: 1.527
- C22=O23: 1.207
- C22-O24: 1.333
- C10-C6: 1.555
- C19:C14: 1.397
- C1-H25: 1.089
- C1-H26: 1.088
- C1-H27: 1.090
- C2-H28: 1.091
- C2-H29: 1.092
- C4-H30: 1.090
- C4-H31: 1.091
- N5-H32: 1.012
- N5-H33: 1.011
- C6-H34: 1.095
- C7-H35: 1.089
- C7-H36: 1.091
- C8-H37: 1.089
- C8-H38: 1.091
- C9-H39: 1.088
- C9-H40: 1.092
- C10-H41: 1.090
- C11-H42: 1.088
- C11-H43: 1.095
- C12-H44: 1.092
- C12-H45: 1.092
- C13-H46: 1.092
- C13-H47: 1.092
- C15-H48: 1.084
- C16-H49: 1.081
- C17-H50: 1.081
- C18-H51: 1.081
- C19-H52: 1.083
- C20-H53: 1.088
- C21-H54: 1.088
- C21-H55: 1.089
- C21-H56: 1.089
- O24-H57: 0.996

angle: value (degrees)
- C1-C2-C3: 118.2
- C2-C3-C4: 101.9
- C2-C3-C6: 106.1
- C2-C3-C20: 106.9
- C4-C3-C6: 116.7
- C4-C3-C20: 113.4
- C6-C3-C20: 110.7
- C3-C4-N5: 118.0
- C3-C6-C7: 114.3
- C3-C6-C10: 125.4
- C7-C6-C10: 103.0
- C6-C7-C8: 105.9
- C7-C8-C9: 104.5
- C8-C9-C10: 103.7